## Geometry (computed, isolated molecules, Å, at the energy minimum)

11
C2H5NOS2
C -0.82 0.52 0.24
N 1.21 -0.32 -0.83
H -0.35 1.49 0.33
C 0.22 -0.58 0.27
H -0.91 0.81 -2.11
O 1.50 -1.31 -1.45
S -1.87 0.46 -1.24
H -0.20 -1.57 0.15
S 1.18 -0.59 1.80
H -1.50 0.40 1.09
H 1.55 0.69 1.74
SMILES: O=N[C@@H](S)CS

14
C4H7NO2
O -1.67 -2.13 1.51
C 1.96 0.72 -0.79
H 2.43 1.20 -1.64
H 0.55 -0.90 0.79
C 0.51 0.53 -0.78
N -2.17 -1.03 1.47
H 2.58 0.05 -0.21
C -0.14 -0.56 0.02
H -0.36 -1.41 -0.62
H -1.22 0.79 1.34
O 1.11 1.58 -0.01
C -1.41 -0.05 0.66
H -0.05 0.89 -1.64
H -2.13 0.32 -0.08
SMILES: O=NCC[C@@H]1CO1

16
C4H9NO2
H -3.24 0.85 -0.63
C 0.03 -0.75 0.30
H -0.82 -0.94 0.94
H -0.00 1.38 0.54
H -0.01 -1.49 -0.51
O 3.27 -0.09 0.43
C -0.06 0.66 -0.27
H -1.34 1.89 -1.46
C 1.31 -0.98 1.10
H -1.40 0.17 -1.88
C -1.33 0.88 -1.05
H 1.31 -1.98 1.53
H 1.45 -0.23 1.88
N 2.46 -0.95 0.17
O -2.42 0.71 -0.15
H 0.79 0.85 -0.93
SMILES: O=NCCCCO

13
C3H7NO2
O -1.05 -2.20 -1.58
C 0.97 0.83 0.39
H 1.91 1.16 -0.06
C -0.95 -0.73 0.13
O 0.06 1.92 0.48
H 1.19 0.44 1.39
H 1.05 -1.07 -0.57
H 0.17 0.15 -1.47
H -0.82 -1.12 1.15
N -1.63 -1.83 -0.60
C 0.35 -0.24 -0.47
H 0.46 2.62 0.99
H -1.70 0.06 0.21
SMILES: O=NCCCO

20
C8H9NO2
H 1.00 -1.65 -0.95
H -1.42 -3.14 0.21
H 0.71 0.42 -1.78
C -0.41 -3.08 -0.21
O 0.09 -3.99 1.79
C 0.63 2.43 -1.03
H -0.29 -3.78 -1.04
H 1.05 2.84 -1.93
O -0.33 -0.82 0.41
C -0.09 0.51 0.22
C -0.43 1.33 1.29
H 0.46 4.32 -0.04
N 0.59 -3.51 0.81
C 0.30 3.26 0.03
C 0.44 1.05 -0.95
C -0.06 -1.69 -0.68
H -0.84 0.88 2.18
H -0.49 3.34 2.03
H -0.67 -1.42 -1.54
C -0.23 2.70 1.19
SMILES: O=NCCOc1ccccc1

21
C8H8N2O3
H 1.01 2.80 0.82
H 1.38 -1.92 1.19
O -0.68 4.42 0.36
H -2.76 1.27 -0.49
H 1.89 0.48 0.99
O 1.69 -4.23 0.03
C 0.61 -1.85 0.41
N 1.79 -3.61 -1.00
C -1.75 1.07 -0.17
O -2.59 3.64 -0.32
C 1.21 -2.24 -0.93
C -0.91 2.13 0.15
N -1.43 3.50 0.06
H -1.88 -1.05 -0.31
C -1.24 -0.22 -0.07
H 2.03 -1.58 -1.23
C 0.88 0.65 0.66
C 0.40 1.94 0.57
H -0.18 -2.55 0.68
H 0.48 -2.21 -1.74
C 0.07 -0.45 0.35
SMILES: O=NCCc1ccc([N+](=O)[O-])cc1